Calculated geometry (isolated molecules, Å, at the energy minimum):

C=C[C@H](O)CC(=O)CCOC, C8H14O3

25
C8H14O3
C -3.9889 -0.4824 1.5673
C -2.9890 -0.5388 0.6918
C -1.5567 -0.7687 1.0585
O -1.4504 -0.9516 2.4552
C -0.6965 0.4022 0.5972
C 0.7699 0.2074 0.8773
O 1.1923 -0.7394 1.5128
C 1.7299 1.2311 0.3083
C 2.4568 0.6286 -0.8783
O 1.4892 0.2940 -1.8502
C 2.0791 -0.3050 -2.9828
H -3.8058 -0.6169 2.6225
H -5.0026 -0.3073 1.2381
H -3.1799 -0.4076 -0.3675
H -1.2049 -1.6689 0.5389
H -0.5276 -1.1757 2.6138
H -1.0210 1.3180 1.1015
H -0.8006 0.5778 -0.4769
H 1.2011 2.1313 -0.0024
H 2.4556 1.4847 1.0800
H 3.1780 1.3427 -1.2907
H 2.9999 -0.2683 -0.5616
H 1.2802 -0.5411 -3.6790
H 2.6058 -1.2239 -2.7111
H 2.7863 0.3778 -3.4628

Rotational constants (GHz): 1.996, 0.515, 0.452

O=C[C@H](O)c1n[nH]nc1O, C4H5N3O3

15
C4H5N3O3
O -1.5262 1.3528 -2.1419
C -0.4267 1.1965 -1.6693
C 0.0094 -0.1661 -1.1642
O -1.0660 -1.0705 -1.2654
C 0.4535 -0.0693 0.2606
N 1.4719 0.6957 0.6535
N 1.5116 0.4960 1.9556
N 0.6088 -0.3377 2.4638
C -0.0807 -0.7089 1.3939
O -1.0992 -1.5700 1.4855
H 0.2990 2.0146 -1.5721
H 0.8440 -0.4964 -1.7929
H -1.7678 -0.5871 -1.7282
H 2.1906 0.9475 2.5385
H -1.4223 -1.6973 0.5828

Rotational constants (GHz): 2.463, 1.054, 0.816